Bond strengths (calculated, gas phase, 298.15 K, some bonds left out, from a machine-learned potential, ±0.02 eV)

**CS(=O)C(O)CCC(=O)O**

bond: radicals formed; bond dissociation enthalpy (eV)
- C-S: methyl radical, [CH3] + O=[S]C(O)CCC(=O)O; 2.442
- C-S: C[S]=O + O=C(O)CC[CH]O; 2.197
- C-O: CS(=O)[CH]CCC(=O)O + hydroxyl radical, [OH]; 4.157
- C-C: CS(=O)[CH]O + [CH2]CC(=O)O; 3.720
- C-C: [CH2]C(O)S(C)=O + [CH2]C(=O)O; 3.742
- C-C: [CH2]CC(O)S(C)=O + O=[C]O; 4.038
- C-O: CS(=O)C(O)CC[C]=O + hydroxyl radical, [OH]; 4.721
- C-H: [CH2]S(=O)C(O)CCC(=O)O + hydrogen atom, [H]; 4.380
- C-H: CS(=O)[C](O)CCC(=O)O + hydrogen atom, [H]; 3.942
- C-H: CS(=O)C(O)[CH]CC(=O)O + hydrogen atom, [H]; 4.270
- C-H: CS(=O)C(O)C[CH]C(=O)O + hydrogen atom, [H]; 4.079
- O-H: CS(=O)C(O)CCC([O])=O + hydrogen atom, [H]; 4.799

**CS(=O)CC(O)O**

- C-S: methyl radical, [CH3] + O=[S]CC(O)O; 2.418
- C-S: C[S]=O + [CH2]C(O)O; 2.494
- C-C: [CH2]S(C)=O + O[CH]O; 4.052
- C-O: CS(=O)C[CH]O + hydroxyl radical, [OH]; 4.168
- C-H: [CH2]S(=O)CC(O)O + hydrogen atom, [H]; 4.412
- C-H: CS(=O)[CH]C(O)O + hydrogen atom, [H]; 4.403
- C-H: CS(=O)C[C](O)O + hydrogen atom, [H]; 4.010
- O-H: CS(=O)CC([O])O + hydrogen atom, [H]; 4.656

**CS(=O)CC(O)[Si](C)(C)C**

- C-S: methyl radical, [CH3] + C[Si](C)(C)C(O)C[S]=O; 2.417
- C-S: C[S]=O + [CH2]C(O)[Si](C)(C)C; 2.390
- C-C: [CH2]S(C)=O + C[Si](C)(C)[CH]O; 3.667
- C-O: CS(=O)C[CH][Si](C)(C)C + hydroxyl radical, [OH]; 3.886
- C-Si: CS(=O)C[CH]O + C[Si](C)C; 3.456
- C-Si: C[Si](C)C(O)CS(C)=O + methyl radical, [CH3]; 4.034
- C-H: [CH2]S(=O)CC(O)[Si](C)(C)C + hydrogen atom, [H]; 4.388
- C-H: CS(=O)[CH]C(O)[Si](C)(C)C + hydrogen atom, [H]; 4.196
- C-H: CS(=O)C[C](O)[Si](C)(C)C + hydrogen atom, [H]; 3.699
- O-H: CS(=O)CC([O])[Si](C)(C)C + hydrogen atom, [H]; 4.188
- C-H: [CH2][Si](C)(C)C(O)CS(C)=O + hydrogen atom, [H]; 4.375

**CSC(C)O**

- C-S: methyl radical, [CH3] + CC(O)[S]; 3.248
- C-S: C[S] + C[CH]O; 3.088
- C-C: CS[CH]O + methyl radical, [CH3]; 3.686
- C-O: C[CH]SC + hydroxyl radical, [OH]; 3.934
- C-H: [CH2]SC(C)O + hydrogen atom, [H]; 4.106
- C-H: CS[C](C)O + hydrogen atom, [H]; 4.004
- C-H: [CH2]C(O)SC + hydrogen atom, [H]; 4.412
- O-H: CSC(C)[O] + hydrogen atom, [H]; 4.472

**CSCC(O)CC(=O)O**

- C-S: methyl radical, [CH3] + O=C(O)CC(O)C[S]; 3.185
- C-S: C[S] + [CH2]C(O)CC(=O)O; 3.218
- C-C: [CH2]SC + O=C(O)C[CH]O; 3.442
- C-O: CSC[CH]CC(=O)O + hydroxyl radical, [OH]; 4.182
- C-C: CSC[CH]O + [CH2]C(=O)O; 3.572
- C-C: [CH2]C(O)CSC + O=[C]O; 4.088
- C-O: CSCC(O)C[C]=O + hydroxyl radical, [OH]; 4.772
- C-H: [CH2]SCC(O)CC(=O)O + hydrogen atom, [H]; 4.060
- C-H: CS[CH]C(O)CC(=O)O + hydrogen atom, [H]; 4.101
- C-H: CSC[C](O)CC(=O)O + hydrogen atom, [H]; 4.052
- O-H: CSCC([O])CC(=O)O + hydrogen atom, [H]; 4.653
- C-H: CSCC(O)[CH]C(=O)O + hydrogen atom, [H]; 4.182
- O-H: CSCC(O)CC([O])=O + hydrogen atom, [H]; 4.806

**CSCC(O)c1ccco1**

- C-S: methyl radical, [CH3] + OC(C[S])c1ccco1; 3.242
- C-S: C[S] + [CH2]C(O)c1ccco1; 3.327
- C-C: [CH2]SC + O[CH]c1ccco1; 2.919
- C-O: CSC[CH]c1ccco1 + hydroxyl radical, [OH]; 3.489
- C-C: CSC[CH]O + [c]1ccco1; 4.635
- C-H: [CH2]SCC(O)c1ccco1 + hydrogen atom, [H]; 4.118
- C-H: CS[CH]C(O)c1ccco1 + hydrogen atom, [H]; 4.142
- C-H: CSC[C](O)c1ccco1 + hydrogen atom, [H]; 3.512
- O-H: CSCC([O])c1ccco1 + hydrogen atom, [H]; 4.693
- C-H: CSCC(O)c1[c]cco1 + hydrogen atom, [H]; 5.238
- C-H: CSCC(O)c1c[c]co1 + hydrogen atom, [H]; 5.194
- C-H: CSCC(O)c1cc[c]o1 + hydrogen atom, [H]; 5.197

**CSCCO**

- C-S: methyl radical, [CH3] + OCC[S]; 3.201
- C-S: C[S] + [CH2]CO; 3.242
- C-C: [CH2]SC + [CH2]O; 3.493
- C-O: [CH2]CSC + hydroxyl radical, [OH]; 4.118
- C-H: [CH2]SCCO + hydrogen atom, [H]; 4.073
- C-H: CS[CH]CO + hydrogen atom, [H]; 4.080
- C-H: CSC[CH]O + hydrogen atom, [H]; 4.051
- O-H: CSCC[O] + hydrogen atom, [H]; 4.617

**C[Si](C)(C)C(O)CC1CCC1**

- C-Si: methyl radical, [CH3] + C[Si](C)C(O)CC1CCC1; 4.031
- C-Si: C[Si](C)C + O[CH]CC1CCC1; 3.554
- C-O: C[Si](C)(C)[CH]CC1CCC1 + hydroxyl radical, [OH]; 3.850
- C-C: C[Si](C)(C)[CH]O + [CH2]C1CCC1; 3.452
- C-C: [CH2]C(O)[Si](C)(C)C + [CH]1CCC1; 3.789
- C-H: [CH2][Si](C)(C)C(O)CC1CCC1 + hydrogen atom, [H]; 4.397
- C-H: C[Si](C)(C)[C](O)CC1CCC1 + hydrogen atom, [H]; 3.819
- O-H: C[Si](C)(C)C([O])CC1CCC1 + hydrogen atom, [H]; 4.067
- C-H: C[Si](C)(C)C(O)[CH]C1CCC1 + hydrogen atom, [H]; 4.138
- C-H: C[Si](C)(C)C(O)C[C]1CCC1 + hydrogen atom, [H]; 4.219
- C-H: C[Si](C)(C)C(O)CC1[CH]CC1 + hydrogen atom, [H]; 4.349
- C-H: C[Si](C)(C)C(O)CC1C[CH]C1 + hydrogen atom, [H]; 4.336